## Reaction enthalpies from bond strengths, computed (gas phase, 298.15 K, bond dissociation enthalpies in kJ/mol, ±2 kJ/mol)

Nc1ccnc(S)c1 + CCl (chloromethane) -> C (methane) + Nc1ccnc(S)c1Cl
Broken: H-C in Nc1ccnc(S)c1 478, C-Cl in CCl (chloromethane) 350
Formed: H-C in C (methane) 438, C-Cl in Nc1ccnc(S)c1Cl 413
ΔH = 828 - 851 = -23 kJ/mol